Reaction enthalpies from bond strengths (computed, gas phase, 298.15 K, bond dissociation enthalpies in kJ/mol, ±2 kJ/mol):

CC(=O)OC(F)NC(=O)c1ccccc1 + hydrogen ([H][H]) → CC(=O)OCNC(=O)c1ccccc1 + hydrogen fluoride (F): ΔH -62.5 kJ/mol
  broken: C-F in CC(=O)OC(F)NC(=O)c1ccccc1 481.4, H-H in hydrogen ([H][H]) 435.4
  formed: C-H in CC(=O)OCNC(=O)c1ccccc1 409.0, F-H in hydrogen fluoride (F) 570.3

NCc1cccc(C2CC2)n1 + chlorine (ClCl) → chlorocyclopropane (ClC1CC1) + NCc1cccc(Cl)n1: ΔH -66.9 kJ/mol
  broken: C-C in NCc1cccc(C2CC2)n1 463.1, Cl-Cl in chlorine (ClCl) 242.0
  formed: C-Cl in chlorocyclopropane (ClC1CC1) 383.8, C-Cl in NCc1cccc(Cl)n1 388.2

NCc1cccc(C(=O)O)c1S + chloromethane (CCl) → Cc1cccc(CN)c1S + O=C(O)Cl: ΔH -0.1 kJ/mol
  broken: C-C in NCc1cccc(C(=O)O)c1S 438.0, C-Cl in chloromethane (CCl) 349.7
  formed: C-C in Cc1cccc(CN)c1S 435.8, C-Cl in O=C(O)Cl 352.0

N#CC(CN)Oc1ccccc1 + chlorine (ClCl) → N#CC(Cl)Oc1ccccc1 + NCCl: ΔH -75.3 kJ/mol
  broken: C-C in N#CC(CN)Oc1ccccc1 311.6, Cl-Cl in chlorine (ClCl) 242.0
  formed: C-Cl in N#CC(Cl)Oc1ccccc1 286.1, C-Cl in NCCl 342.8